Computed conformers (gas phase, atoms numbered as in the SMILES, hydrogens last, ±0.1 kcal/mol)

CP(C)[C@H]1CC[C@@H](C=O)C1=O

conformer,shape,ΔE (kcal/mol)
1,C1-P2-C4-C5 171°; C6-C7-C8-O9 -5°,0.00
2,C1-P2-C4-C5 -83°; C6-C7-C8-O9 0°,0.29
3,C1-P2-C4-C5 76°; C6-C7-C8-O9 -10°,0.63
4,C1-P2-C4-C5 165°; C6-C7-C8-O9 -5°,0.69

CP(C)[C@H]1CC[C@H](CC#N)C1=O

conformer,shape,ΔE (kcal/mol)
1,C1-P2-C4-C5 -81°; C6-C7-C8-C9 64°,0.00
2,C1-P2-C4-C5 65°; C6-C7-C8-C9 63°,0.15
3,C1-P2-C4-C5 65°; C6-C7-C8-C9 -53°,0.29
4,C1-P2-C4-C5 -82°; C6-C7-C8-C9 -52°,0.41
5,C1-P2-C4-C5 177°; C6-C7-C8-C9 66°,1.30

CP(C)[C@H]1CC[C@@H](CF)C1=O

conformer,shape,ΔE (kcal/mol)
1,C1-P2-C4-C5 175°; C6-C7-C8-F9 -66°,0.00
2,C1-P2-C4-C5 -83°; C6-C7-C8-F9 52°,0.16
3,C1-P2-C4-C5 -88°; C6-C7-C8-F9 -65°,0.46
4,C1-P2-C4-C5 64°; C6-C7-C8-F9 -65°,1.12
5,C1-P2-C4-C5 -84°; C6-C7-C8-F9 -67°,1.52

CP(C)[C@H]1CC[C@H](N)C1=O

conformer,shape,ΔE (kcal/mol)
1,C1-P2-C4-C5 -81°; C6-C7-N8-H23 92°,0.00
2,C1-P2-C4-C5 177°; C6-C7-N8-H23 -172°,0.08
3,C1-P2-C4-C5 166°; C6-C7-N8-H23 -150°,0.11
4,C1-P2-C4-C5 65°; C6-C7-N8-H23 -174°,0.32
5,C1-P2-C4-C5 -86°; C6-C7-N8-H23 -170°,1.43

CP(C)[C@H]1CC[C@H](S(C)(=O)=O)C1=O

conformer,shape,ΔE (kcal/mol)
1,C1-P2-C4-C5 173°; C6-C7-S8-C9 178°,0.00
2,C1-P2-C4-C5 65°; C6-C7-S8-C9 176°,0.84
3,C1-P2-C4-C5 -83°; C6-C7-S8-C9 176°,1.50
4,C1-P2-C4-C5 -42°; C6-C7-S8-C9 178°,2.23
5,C1-P2-C4-C5 75°; C6-C7-S8-C9 69°,4.28

CP(C)[C@H]1CC[C@@H](S(C)(=O)=O)C1=O

conformer,shape,ΔE (kcal/mol)
1,C1-P2-C4-C5 170°; C6-C7-S8-C9 -179°,0.00
2,C1-P2-C4-C5 63°; C6-C7-S8-C9 180°,0.94
3,C1-P2-C4-C5 -60°; C6-C7-S8-C9 -178°,1.16
4,C1-P2-C4-C5 -39°; C6-C7-S8-C9 -177°,1.74